**Electron affinities of radicals, calculated (isolated molecules, 298.15 K, machine-learned potential, ±0.5 kcal/mol)**

| radical | anion | electron affinity (kcal/mol) |
| --- | --- | --- |
| [CH2]S(=O)(=O)CCCC=O | [CH2-]S(=O)(=O)CCCC=O | 56.0 |
| CS(=O)(=O)[CH]CCC=O | CS(=O)(=O)[CH-]CCC=O | 49.8 |
| CS(=O)(=O)CC[CH]C=O | CS(=O)(=O)CC[CH-]C=O | 56.6 |
| [CH2]S(=O)C(CC=O)CCC(=O)O | [CH2-]S(=O)C(CC=O)CCC(=O)O | 62.3 |
| CS(=O)[C](CC=O)CCC(=O)O | CS(=O)[C-](CC=O)CCC(=O)O | 55.4 |
| CS(=O)C([CH]C=O)CCC(=O)O | CS(=O)C([CH-]C=O)CCC(=O)O | 61.7 |
| CS(=O)C(C[CH]C(=O)O)CC=O | CS(=O)C(CC=O)C[CH-]C(=O)O | 56.5 |
| CS(=O)C(CC=O)CCC([O])=O | CS(=O)C(CC=O)CCC(=O)[O-] | 92.8 |
| CSC([CH]C=O)CC(F)(F)F | CSC([CH-]C=O)CC(F)(F)F | 56.5 |